**Binding of pairs of molecules, computed (gas phase, best geometry found, against the relaxed molecules far apart, from a machine-learned potential, ±0.1 kcal/mol)**

pair                    energy gained on contact (kcal/mol)  closest contact
C#CCOC=C with N         3.5                                  H···N 2.28 Å
C1CCOC1 with Oc1ccccn1  9.7                                  O···H 1.74 Å